**Conformers, computed (isolated molecules, atoms numbered as in the SMILES, hydrogens last, from a machine-learned potential, ±0.004 eV)**

**O=C(Nc1nnco1)[C@@]12CCCC[C@H]1CC[C@@H]2C(F)F**

conformer: shape | energy above the lowest (eV)
- 1: O1-C2-N3-C4 -3°; C2-N3-C4-N5 -169°; O1-C2-C9-C10 -125°; C16-C17-C18-F19 173°; C2 on C9 axial; C17 on C9 equatorial; C15 on C14 equatorial | 0.000
- 2: O1-C2-N3-C4 4°; C2-N3-C4-N5 166°; O1-C2-C9-C10 40°; C16-C17-C18-F19 -53°; C2 on C9 axial; C17 on C9 equatorial; C15 on C14 equatorial | 0.070
- 3: O1-C2-N3-C4 0°; C2-N3-C4-N5 4°; O1-C2-C9-C10 -124°; C16-C17-C18-F19 56°; C2 on C9 axial; C17 on C9 equatorial; C15 on C14 equatorial | 0.086
- 4: O1-C2-N3-C4 1°; C2-N3-C4-N5 177°; O1-C2-C9-C10 44°; C16-C17-C18-F19 170°; C2 on C9 axial; C17 on C9 equatorial; C15 on C14 equatorial | 0.132
- 5: O1-C2-N3-C4 0°; C2-N3-C4-N5 7°; O1-C2-C9-C10 -129°; C16-C17-C18-F19 -54°; C2 on C9 axial; C17 on C9 equatorial; C15 on C14 equatorial | 0.136

**O=C(Nc1nnco1)[C@@]12CCCC[C@H]1CC[C@H]2C(F)F**

- 1: O1-C2-N3-C4 -8°; C2-N3-C4-N5 -139°; O1-C2-C9-C10 -139°; C16-C17-C18-F19 176°; C2 on C9 axial; C17 on C9 equatorial; C15 on C14 equatorial | 0.000
- 2: O1-C2-N3-C4 -8°; C2-N3-C4-N5 -154°; O1-C2-C9-C10 -141°; C16-C17-C18-F19 173°; C2 on C9 axial; C17 on C9 equatorial; C15 on C14 equatorial | 0.064
- 3: O1-C2-N3-C4 1°; C2-N3-C4-N5 176°; O1-C2-C9-C10 43°; C16-C17-C18-F19 -55°; C2 on C9 axial; C17 on C9 equatorial; C15 on C14 equatorial | 0.136
- 4: O1-C2-N3-C4 10°; C2-N3-C4-N5 161°; O1-C2-C9-C10 32°; C16-C17-C18-F19 -70°; C2 on C9 axial; C17 on C9 equatorial; C15 on C14 equatorial | 0.149
- 5: O1-C2-N3-C4 -6°; C2-N3-C4-N5 24°; O1-C2-C9-C10 -138°; C16-C17-C18-F19 54°; C2 on C9 axial; C17 on C9 equatorial; C15 on C14 equatorial | 0.152

**O=C(Nc1nnco1)Nc1ncnc2c1CC2**

- 1: O1-C2-N3-C4 180°; C2-N3-C4-N5 0°; O1-C2-N9-C10 -1°; C2-N9-C10-N11 -179°; hydrogen bond N9-H···N5 1.97 Å | 0.000
- 2: O1-C2-N3-C4 0°; C2-N3-C4-N5 179°; O1-C2-N9-C10 -180°; C2-N9-C10-N11 0°; hydrogen bond N3-H···N11 1.85 Å | 0.122
- 3: O1-C2-N3-C4 -180°; C2-N3-C4-N5 179°; O1-C2-N9-C10 0°; C2-N9-C10-N11 180° | 0.177
- 4: O1-C2-N3-C4 0°; C2-N3-C4-N5 0°; O1-C2-N9-C10 -180°; C2-N9-C10-N11 -1°; hydrogen bond N3-H···N11 1.85 Å | 0.206
- 5: O1-C2-N3-C4 -180°; C2-N3-C4-N5 0°; O1-C2-N9-C10 0°; C2-N9-C10-N11 0°; hydrogen bond N9-H···N5 1.91 Å | 0.275